**Conformers, computed (isolated molecules, atoms numbered as in the SMILES, hydrogens last, ±0.004 eV)**

C=C(/C=C\c1ccc(C)cc1)CN:

conformer  shape                                                                        relative energy (eV)
1          C1-C2-C3-C4 163°; C3-C4-C5-C6 132°; C1-C2-C12-N13 121°; C2-C12-N13-H27 -48°  0.000
2          C1-C2-C3-C4 46°; C3-C4-C5-C6 40°; C1-C2-C12-N13 -118°; C2-C12-N13-H27 58°    0.034
3          C1-C2-C3-C4 42°; C3-C4-C5-C6 43°; C1-C2-C12-N13 115°; C2-C12-N13-H27 -69°    0.051
4          C1-C2-C3-C4 -179°; C3-C4-C5-C6 90°; C1-C2-C12-N13 0°; C2-C12-N13-H27 59°     0.053
5          C1-C2-C3-C4 48°; C3-C4-C5-C6 38°; C1-C2-C12-N13 5°; C2-C12-N13-H27 -176°     0.056

CS(=O)(=O)N[C@@H](CO)C(=O)O:

conformer  shape                                                                                                                                                        relative energy (eV)
1          C1-S2-N5-C6 100°; S2-N5-C6-C7 112°; N5-C6-C7-O8 53°; C6-C7-O8-H19 71°; N5-C6-C9-O10 -111°; hydrogen bond O8-H···O10 2.22 Å                                   0.000
2          C1-S2-N5-C6 160°; S2-N5-C6-C7 49°; N5-C6-C7-O8 53°; C6-C7-O8-H19 -83°; N5-C6-C9-O10 -14°; hydrogen bond O8-H···O4 2.13 Å                                     0.008
3          C1-S2-N5-C6 72°; S2-N5-C6-C7 96°; N5-C6-C7-O8 -174°; C6-C7-O8-H19 -178°; N5-C6-C9-O10 13°; hydrogen bond N5-H···O10 2.13 Å; hydrogen bond O11-H···O8 1.78 Å  0.026
4          C1-S2-N5-C6 113°; S2-N5-C6-C7 168°; N5-C6-C7-O8 -55°; C6-C7-O8-H19 -75°; N5-C6-C9-O10 -15°                                                                   0.039
5          C1-S2-N5-C6 -68°; S2-N5-C6-C7 -67°; N5-C6-C7-O8 87°; C6-C7-O8-H19 -71°; N5-C6-C9-O10 59°; hydrogen bond O8-H···O4 1.83 Å; hydrogen bond O11-H···O8 1.70 Å    0.045

N#Cc1csc(C=O)n1:

conformer  shape              relative energy (eV)
1          S5-C6-C7-O8 0°     0.000
2          S5-C6-C7-O8 -180°  0.207

CCCCc1cccc(C(F)(F)F)c1:

conformer  shape                                                                       relative energy (eV)
1          C1-C2-C3-C4 180°; C2-C3-C4-C5 179°; C3-C4-C5-C6 -89°; C8-C9-C10-F11 89°     0.000
2          C1-C2-C3-C4 178°; C2-C3-C4-C5 65°; C3-C4-C5-C6 73°; C8-C9-C10-F11 152°      0.000
3          C1-C2-C3-C4 -179°; C2-C3-C4-C5 -64°; C3-C4-C5-C6 105°; C8-C9-C10-F11 -144°  0.000
4          C1-C2-C3-C4 -177°; C2-C3-C4-C5 -63°; C3-C4-C5-C6 104°; C8-C9-C10-F11 28°    0.001
5          C1-C2-C3-C4 63°; C2-C3-C4-C5 62°; C3-C4-C5-C6 71°; C8-C9-C10-F11 90°        0.016

COC(=O)[C@@H]1CC[C@@H](F)[C@@H](N)C1:

conformer  shape                                                                                                                relative energy (eV)
1          C1-O2-C3-O4 -1°; O2-C3-C5-C6 -76°; C8-C10-N11-H23 -175°; C3 on C5 equatorial; F9 on C8 equatorial; N11 on C10 axial  0.000
2          C1-O2-C3-O4 0°; O2-C3-C5-C6 -178°; C8-C10-N11-H23 56°; C3 on C5 axial; F9 on C8 axial; N11 on C10 equatorial         0.013
3          C1-O2-C3-O4 0°; O2-C3-C5-C6 62°; C8-C10-N11-H23 -176°; C3 on C5 equatorial; F9 on C8 equatorial; N11 on C10 axial    0.042
4          C1-O2-C3-O4 -1°; O2-C3-C5-C6 -86°; C8-C10-N11-H23 -56°; C3 on C5 equatorial; F9 on C8 equatorial; N11 on C10 axial   0.052
5          C1-O2-C3-O4 -1°; O2-C3-C5-C6 -86°; C8-C10-N11-H23 64°                                                                0.235

COC(=O)[C@@H]1CC[C@@H](F)[C@H](N)C1:

conformer  shape                                                                                                                    relative energy (eV)
1          C1-O2-C3-O4 1°; O2-C3-C5-C6 -164°; C8-C10-N11-H23 58°; C3 on C5 equatorial; F9 on C8 equatorial; N11 on C10 equatorial   0.000
2          C1-O2-C3-O4 0°; O2-C3-C5-C6 56°; C8-C10-N11-H23 59°; C3 on C5 equatorial; F9 on C8 equatorial; N11 on C10 equatorial     0.032
3          C1-O2-C3-O4 -1°; O2-C3-C5-C6 -77°; C8-C10-N11-H23 175°; C3 on C5 equatorial; F9 on C8 equatorial; N11 on C10 equatorial  0.130
4          C1-O2-C3-O4 0°; O2-C3-C5-C6 59°; C8-C10-N11-H23 175°; C3 on C5 equatorial; F9 on C8 equatorial; N11 on C10 equatorial    0.161
5          C1-O2-C3-O4 0°; O2-C3-C5-C6 38°; C8-C10-N11-H23 174°; C3 on C5 equatorial; F9 on C8 equatorial; N11 on C10 equatorial    0.163